# Bond dissociation enthalpy by substituent, computed (gas phase, 298.15 K, ±0.5 kcal/mol)

substituent	molecule	product	bond dissociation enthalpy (kcal/mol)
methoxycarbonyl	COC(=O)COC(=O)C(N)Cc1ccccc1	COC(=O)COC(=O)[CH]Cc1ccccc1 + [NH2]	81.6
aminomethyl	NCCOC(=O)C(N)Cc1ccccc1	NCCOC(=O)[CH]Cc1ccccc1 + [NH2]	83.1
isopropyl	CC(C)COC(=O)C(N)Cc1ccccc1	CC(C)COC(=O)[CH]Cc1ccccc1 + [NH2]	81.9
chloro	NC(Cc1ccccc1)C(=O)OCCl	[NH2] + O=C([CH]Cc1ccccc1)OCCl	80.5
cyano	N#CCOC(=O)C(N)Cc1ccccc1	N#CCOC(=O)[CH]Cc1ccccc1 + [NH2]	81.7
mercapto	NC(Cc1ccccc1)C(=O)OCS	[NH2] + O=C([CH]Cc1ccccc1)OCS	80.4
methylsulfonyl	CS(=O)(=O)COC(=O)C(N)Cc1ccccc1	CS(=O)(=O)COC(=O)[CH]Cc1ccccc1 + [NH2]	81.1
methyl	CCOC(=O)C(N)Cc1ccccc1	CCOC(=O)[CH]Cc1ccccc1 + [NH2]	81.4
cyclopropyl	NC(Cc1ccccc1)C(=O)OCC1CC1	[NH2] + O=C([CH]Cc1ccccc1)OCC1CC1	81.9
H	COC(=O)C(N)Cc1ccccc1	COC(=O)[CH]Cc1ccccc1 + [NH2]	81.2
dimethylamino	CN(C)COC(=O)C(N)Cc1ccccc1	CN(C)COC(=O)[CH]Cc1ccccc1 + [NH2]	85.0
ethynyl	C#CCOC(=O)C(N)Cc1ccccc1	C#CCOC(=O)[CH]Cc1ccccc1 + [NH2]	81.4
hydroxy	NC(Cc1ccccc1)C(=O)OCO	[NH2] + O=C([CH]Cc1ccccc1)OCO	81.0
formyl	NC(Cc1ccccc1)C(=O)OCC=O	[NH2] + O=CCOC(=O)[CH]Cc1ccccc1	81.9
methoxy	COCOC(=O)C(N)Cc1ccccc1	COCOC(=O)[CH]Cc1ccccc1 + [NH2]	81.7
vinyl	C=CCOC(=O)C(N)Cc1ccccc1	C=CCOC(=O)[CH]Cc1ccccc1 + [NH2]	81.5
carboxy	NC(Cc1ccccc1)C(=O)OCC(=O)O	[NH2] + O=C(O)COC(=O)[CH]Cc1ccccc1	80.0
carbamoyl	NC(=O)COC(=O)C(N)Cc1ccccc1	NC(=O)COC(=O)[CH]Cc1ccccc1 + [NH2]	82.2
acetoxy	CC(=O)OCOC(=O)C(N)Cc1ccccc1	CC(=O)OCOC(=O)[CH]Cc1ccccc1 + [NH2]	80.3
fluoro	NC(Cc1ccccc1)C(=O)OCF	[NH2] + O=C([CH]Cc1ccccc1)OCF	81.9

substituent	molecule	product	bond dissociation enthalpy (kcal/mol)
trifluoromethoxy	O=CN(CBr)COC(F)(F)F	O=CN([CH]Br)COC(F)(F)F + [H]	97.7
4-aminophenyl	Nc1ccc(CN(C=O)CBr)cc1	Nc1ccc(CN([CH]Br)C=O)cc1 + [H]	96.9
hydroxy	O=CN(CO)CBr	O=CN([CH]Br)CO + [H]	96.5
benzyl	O=CN(CBr)CCc1ccccc1	O=CN([CH]Br)CCc1ccccc1 + [H]	96.3
4-cyanophenyl	N#Cc1ccc(CN(C=O)CBr)cc1	N#Cc1ccc(CN([CH]Br)C=O)cc1 + [H]	96.3
2-thienyl	O=CN(CBr)Cc1cccs1	O=CN([CH]Br)Cc1cccs1 + [H]	97.2
H	CN(C=O)CBr	CN([CH]Br)C=O + [H]	96.3
4-pyridyl	O=CN(CBr)Cc1ccncc1	O=CN([CH]Br)Cc1ccncc1 + [H]	96.6
mercapto	O=CN(CS)CBr	O=CN([CH]Br)CS + [H]	96.6

substituent	molecule	product	bond dissociation enthalpy (kcal/mol)
aminomethyl	CC(C)(CN)CC=O	[CH2]C(C)(CN)CC=O + [H]	102.3
tert-butyl	CC(C)(C)C(C)(C)CC=O	[CH2]C(C)(CC=O)C(C)(C)C + [H]	101.6
nitro	CC(C)(CC=O)[N+](=O)[O-]	[CH2]C(C)(CC=O)[N+](=O)[O-] + [H]	103.0
phenyl	CC(C)(CC=O)c1ccccc1	[CH2]C(C)(CC=O)c1ccccc1 + [H]	102.6
H	CC(C)CC=O	[CH2]C(C)CC=O + [H]	101.8
methylsulfonyl	CC(C)(CC=O)S(C)(=O)=O	[CH2]C(C)(CC=O)S(C)(=O)=O + [H]	100.9
methyl	CC(C)(C)CC=O	[CH2]C(C)(C)CC=O + [H]	102.1
methylthio	CSC(C)(C)CC=O	[CH2]C(C)(CC=O)SC + [H]	100.6
ethyl	CCC(C)(C)CC=O	[CH2]C(C)(CC)CC=O + [H]	102.1
acetyl	CC(=O)C(C)(C)CC=O	[CH2]C(C)(CC=O)C(C)=O + [H]	101.4
fluoro	CC(C)(F)CC=O	[CH2]C(C)(F)CC=O + [H]	103.5
formyl	CC(C)(C=O)CC=O	[CH2]C(C)(C=O)CC=O + [H]	101.8
mercapto	CC(C)(S)CC=O	[CH2]C(C)(S)CC=O + [H]	101.3
dimethylamino	CN(C)C(C)(C)CC=O	[CH2]C(C)(CC=O)N(C)C + [H]	102.0
trifluoromethyl	CC(C)(CC=O)C(F)(F)F	[CH2]C(C)(CC=O)C(F)(F)F + [H]	103.2
vinyl	C=CC(C)(C)CC=O	[CH2]C(C)(C=C)CC=O + [H]	102.9
methoxy	COC(C)(C)CC=O	[CH2]C(C)(CC=O)OC + [H]	102.0
carbamoyl	CC(C)(CC=O)C(N)=O	[CH2]C(C)(CC=O)C(N)=O + [H]	101.0
ethynyl	C#CC(C)(C)CC=O	C#CC([CH2])(C)CC=O + [H]	103.4
hydroxymethyl	CC(C)(CO)CC=O	[CH2]C(C)(CO)CC=O + [H]	103.0